Conformers (calculated, gas phase, atoms numbered as in the SMILES, hydrogens last, ±0.4 kJ/mol)

CCCCc1ccc([N+](=O)[O-])cc1

conformer: shape | relative energy (kJ/mol)
1: C1-C2-C3-C4 -180°; C2-C3-C4-C5 -180°; C3-C4-C5-C6 -89°; C7-C8-N9-O10 -180° | 0.00
2: C1-C2-C3-C4 179°; C2-C3-C4-C5 64°; C3-C4-C5-C6 74°; C7-C8-N9-O10 180° | 0.20
3: C1-C2-C3-C4 -64°; C2-C3-C4-C5 -62°; C3-C4-C5-C6 107°; C7-C8-N9-O10 0° | 1.79
4: C1-C2-C3-C4 -64°; C2-C3-C4-C5 -176°; C3-C4-C5-C6 91°; C7-C8-N9-O10 -180° | 2.36
5: C1-C2-C3-C4 74°; C2-C3-C4-C5 -71°; C3-C4-C5-C6 120°; C7-C8-N9-O10 180° | 8.07

CCCCc1ccco1

1: C1-C2-C3-C4 178°; C2-C3-C4-C5 178°; C3-C4-C5-C6 113° | 0.00
2: C1-C2-C3-C4 -62°; C2-C3-C4-C5 -57°; C3-C4-C5-C6 116° | 0.16
3: C1-C2-C3-C4 179°; C2-C3-C4-C5 -61°; C3-C4-C5-C6 -83° | 2.13
4: C1-C2-C3-C4 64°; C2-C3-C4-C5 175°; C3-C4-C5-C6 114° | 2.16
5: C1-C2-C3-C4 -69°; C2-C3-C4-C5 180°; C3-C4-C5-C6 110° | 2.73

CCCN

1: C1-C2-C3-N4 -180°; C2-C3-N4-H12 -59° | 0.00
2: C1-C2-C3-N4 -179°; C2-C3-N4-H12 -180° | 0.32
3: C1-C2-C3-N4 63°; C2-C3-N4-H12 173° | 0.93
4: C1-C2-C3-N4 -63°; C2-C3-N4-H12 -56° | 1.11

CCCNC(C)=O

1: C1-C2-C3-N4 -178°; C2-C3-N4-C5 81°; C3-N4-C5-C6 -175° | 0.00
2: C1-C2-C3-N4 63°; C2-C3-N4-C5 81°; C3-N4-C5-C6 -176° | 0.42
3: C1-C2-C3-N4 -63°; C2-C3-N4-C5 102°; C3-N4-C5-C6 180° | 0.61
4: C1-C2-C3-N4 179°; C2-C3-N4-C5 162°; C3-N4-C5-C6 176° | 3.07
5: C1-C2-C3-N4 179°; C2-C3-N4-C5 87°; C3-N4-C5-C6 10° | 10.52

CCCN[N+](=O)[O-]

1: C1-C2-C3-N4 -179°; C2-C3-N4-N5 67°; C3-N4-N5-O6 -156° | 0.00
2: C1-C2-C3-N4 60°; C2-C3-N4-N5 65°; C3-N4-N5-O6 -155° | 0.32

CCCOC

1: C1-C2-C3-O4 -63°; C2-C3-O4-C5 180° | 0.00
2: C1-C2-C3-O4 180°; C2-C3-O4-C5 -180° | 0.65
3: C1-C2-C3-O4 57°; C2-C3-O4-C5 71° | 4.69
4: C1-C2-C3-O4 176°; C2-C3-O4-C5 78° | 5.91
5: C1-C2-C3-O4 -96°; C2-C3-O4-C5 68° | 15.35